## Conformers (computed, gas phase, atoms numbered as in the SMILES, hydrogens last, from a machine-learned potential, ±0.4 kJ/mol)

### COc1ccc([C@@H]2C[C@@H]2/C=C\CN)cc1

conformer	shape	relative energy (kJ/mol)
1	C1-O2-C3-C4 -1°; C5-C6-C7-C8 -158°; C8-C9-C10-C11 -137°; C10-C11-C12-N13 127°; C11-C12-N13-H29 176°	0.0
2	C1-O2-C3-C4 0°; C5-C6-C7-C8 -40°; C8-C9-C10-C11 149°; C10-C11-C12-N13 -117°; C11-C12-N13-H29 -63°	3.1
3	C1-O2-C3-C4 0°; C5-C6-C7-C8 -39°; C8-C9-C10-C11 149°; C10-C11-C12-N13 -124°; C11-C12-N13-H29 64°	3.6
4	C1-O2-C3-C4 180°; C5-C6-C7-C8 148°; C8-C9-C10-C11 143°; C10-C11-C12-N13 127°; C11-C12-N13-H29 -65°	3.7
5	C1-O2-C3-C4 1°; C5-C6-C7-C8 147°; C8-C9-C10-C11 146°; C10-C11-C12-N13 123°; C11-C12-N13-H29 178°	4.1

### COc1ccc([C@@H]2C[C@H]2/C=C\CN)cc1

conformer	shape	relative energy (kJ/mol)
1	C1-O2-C3-C4 180°; C5-C6-C7-C8 139°; C8-C9-C10-C11 -146°; C10-C11-C12-N13 114°; C11-C12-N13-H29 -55°	0.0
2	C1-O2-C3-C4 179°; C5-C6-C7-C8 138°; C8-C9-C10-C11 -150°; C10-C11-C12-N13 130°; C11-C12-N13-H29 -65°	0.1
3	C1-O2-C3-C4 180°; C5-C6-C7-C8 33°; C8-C9-C10-C11 138°; C10-C11-C12-N13 -129°; C11-C12-N13-H29 -176°	2.3
4	C1-O2-C3-C4 0°; C5-C6-C7-C8 33°; C8-C9-C10-C11 146°; C10-C11-C12-N13 129°; C11-C12-N13-H29 177°	4.2
5	C1-O2-C3-C4 0°; C5-C6-C7-C8 -149°; C8-C9-C10-C11 -54°; C10-C11-C12-N13 118°; C11-C12-N13-H29 -54°	5.4

### COc1ccc([C@@H]2C[C@H]2/C=C/N)cc1

conformer	shape	relative energy (kJ/mol)
1	C1-O2-C3-C4 -180°; C5-C6-C7-C8 32°; C8-C9-C10-C11 -29°; C10-C11-N12-H26 -18°	0.0
2	C1-O2-C3-C4 180°; C5-C6-C7-C8 -53°; C8-C9-C10-C11 -146°; C10-C11-N12-H26 -18°	2.2
3	C1-O2-C3-C4 178°; C5-C6-C7-C8 131°; C8-C9-C10-C11 104°; C10-C11-N12-H26 148°	3.6
4	C1-O2-C3-C4 0°; C5-C6-C7-C8 120°; C8-C9-C10-C11 -31°; C10-C11-N12-H26 -18°	3.8

### COc1ccc([C@@H]2C[C@@H]2/C=C/OC(F)(F)F)cc1

conformer	shape	relative energy (kJ/mol)
1	C1-O2-C3-C4 -178°; C5-C6-C7-C8 145°; C8-C9-C10-C11 144°; C10-C11-O12-C13 -166°; C11-O12-C13-F14 -61°	0.0
2	C1-O2-C3-C4 179°; C5-C6-C7-C8 140°; C8-C9-C10-C11 147°; C10-C11-O12-C13 164°; C11-O12-C13-F14 179°	0.2
3	C1-O2-C3-C4 -180°; C5-C6-C7-C8 -42°; C8-C9-C10-C11 148°; C10-C11-O12-C13 163°; C11-O12-C13-F14 61°	0.3
4	C1-O2-C3-C4 -1°; C5-C6-C7-C8 138°; C8-C9-C10-C11 147°; C10-C11-O12-C13 -5°; C11-O12-C13-F14 -178°	4.3
5	C1-O2-C3-C4 -1°; C5-C6-C7-C8 -39°; C8-C9-C10-C11 145°; C10-C11-O12-C13 -5°; C11-O12-C13-F14 63°	4.4

### COc1ccc([C@@H]2C[C@@H]2/C=C\OC(F)(F)F)cc1

conformer	shape	relative energy (kJ/mol)
1	C1-O2-C3-C4 179°; C5-C6-C7-C8 144°; C8-C9-C10-C11 145°; C10-C11-O12-C13 167°; C11-O12-C13-F14 60°	0.0
2	C1-O2-C3-C4 0°; C5-C6-C7-C8 -30°; C8-C9-C10-C11 144°; C10-C11-O12-C13 -176°; C11-O12-C13-F14 -60°	0.1
3	C1-O2-C3-C4 0°; C5-C6-C7-C8 -35°; C8-C9-C10-C11 147°; C10-C11-O12-C13 152°; C11-O12-C13-F14 -61°	0.2
4	C1-O2-C3-C4 0°; C5-C6-C7-C8 142°; C8-C9-C10-C11 148°; C10-C11-O12-C13 152°; C11-O12-C13-F14 59°	0.6

### COc1ccc([C@@H]2C[C@H]2/C=C/OC(F)(F)F)cc1

conformer	shape	relative energy (kJ/mol)
1	C1-O2-C3-C4 179°; C5-C6-C7-C8 144°; C8-C9-C10-C11 -146°; C10-C11-O12-C13 155°; C11-O12-C13-F14 -60°	0.0
2	C1-O2-C3-C4 -180°; C5-C6-C7-C8 -148°; C8-C9-C10-C11 -24°; C10-C11-O12-C13 167°; C11-O12-C13-F14 180°	0.8
3	C1-O2-C3-C4 0°; C5-C6-C7-C8 32°; C8-C9-C10-C11 99°; C10-C11-O12-C13 -164°; C11-O12-C13-F14 -179°	2.6
4	C1-O2-C3-C4 180°; C5-C6-C7-C8 130°; C8-C9-C10-C11 -26°; C10-C11-O12-C13 -165°; C11-O12-C13-F14 60°	3.3
5	C1-O2-C3-C4 -178°; C5-C6-C7-C8 -58°; C8-C9-C10-C11 99°; C10-C11-O12-C13 180°; C11-O12-C13-F14 -179°	3.6